**Calculated bond strengths (gas phase, 298.15 K, machine-learned potential, ±0.02 eV)**

**CSC1CCNC(=O)C1**

{"bond": "C-S", "radicals_formed": "[CH3] + O=C1CC([S])CCN1", "bond_dissociation_enthalpy_ev": 3.223}
{"bond": "C-S", "radicals_formed": "C[S] + O=C1C[CH]CCN1", "bond_dissociation_enthalpy_ev": 3.118}
{"bond": "C-H", "radicals_formed": "[CH2]SC1CCNC(=O)C1 + [H]", "bond_dissociation_enthalpy_ev": 4.060}
{"bond": "C-H", "radicals_formed": "CS[C]1CCNC(=O)C1 + [H]", "bond_dissociation_enthalpy_ev": 3.989}
{"bond": "C-H", "radicals_formed": "CSC1[CH]CNC(=O)C1 + [H]", "bond_dissociation_enthalpy_ev": 4.292}
{"bond": "C-H", "radicals_formed": "CSC1C[CH]NC(=O)C1 + [H]", "bond_dissociation_enthalpy_ev": 3.948}
{"bond": "N-H", "radicals_formed": "CSC1CC[N]C(=O)C1 + [H]", "bond_dissociation_enthalpy_ev": 4.676}
{"bond": "C-H", "radicals_formed": "CSC1[CH]C(=O)NCC1 + [H]", "bond_dissociation_enthalpy_ev": 4.050}

**CSN1CCCCC1=O**

{"bond": "C-S", "radicals_formed": "[CH3] + O=C1CCCCN1[S]", "bond_dissociation_enthalpy_ev": 2.841}
{"bond": "N-S", "radicals_formed": "C[S] + O=C1CCCC[N]1", "bond_dissociation_enthalpy_ev": 3.040}
{"bond": "C-H", "radicals_formed": "[CH2]SN1CCCCC1=O + [H]", "bond_dissociation_enthalpy_ev": 4.141}
{"bond": "C-H", "radicals_formed": "CSN1[CH]CCCC1=O + [H]", "bond_dissociation_enthalpy_ev": 3.996}
{"bond": "C-H", "radicals_formed": "CSN1C[CH]CCC1=O + [H]", "bond_dissociation_enthalpy_ev": 4.329}
{"bond": "C-H", "radicals_formed": "CSN1CC[CH]CC1=O + [H]", "bond_dissociation_enthalpy_ev": 4.299}
{"bond": "C-H", "radicals_formed": "CSN1CCC[CH]C1=O + [H]", "bond_dissociation_enthalpy_ev": 4.039}

**N#CC1CCNC(=O)C1**

{"bond": "C-C", "radicals_formed": "[C]#N + O=C1C[CH]CCN1", "bond_dissociation_enthalpy_ev": 5.117}
{"bond": "C-H", "radicals_formed": "N#C[C]1CCNC(=O)C1 + [H]", "bond_dissociation_enthalpy_ev": 3.916}
{"bond": "C-H", "radicals_formed": "N#CC1[CH]CNC(=O)C1 + [H]", "bond_dissociation_enthalpy_ev": 4.377}
{"bond": "C-H", "radicals_formed": "N#CC1C[CH]NC(=O)C1 + [H]", "bond_dissociation_enthalpy_ev": 3.948}
{"bond": "N-H", "radicals_formed": "N#CC1CC[N]C(=O)C1 + [H]", "bond_dissociation_enthalpy_ev": 4.711}
{"bond": "C-H", "radicals_formed": "N#CC1[CH]C(=O)NCC1 + [H]", "bond_dissociation_enthalpy_ev": 4.162}

**N#CN1CCCCC1=O**

{"bond": "C-N", "radicals_formed": "[C]#N + O=C1CCCC[N]1", "bond_dissociation_enthalpy_ev": 4.996}
{"bond": "C-H", "radicals_formed": "N#CN1[CH]CCCC1=O + [H]", "bond_dissociation_enthalpy_ev": 4.095}
{"bond": "C-H", "radicals_formed": "N#CN1C[CH]CCC1=O + [H]", "bond_dissociation_enthalpy_ev": 4.329}
{"bond": "C-H", "radicals_formed": "N#CN1CC[CH]CC1=O + [H]", "bond_dissociation_enthalpy_ev": 4.289}
{"bond": "C-H", "radicals_formed": "N#CN1CCC[CH]C1=O + [H]", "bond_dissociation_enthalpy_ev": 4.027}

**NC1CCN(O)C(=O)C1**

{"bond": "C-N", "radicals_formed": "[NH2] + O=C1C[CH]CCN1O", "bond_dissociation_enthalpy_ev": 3.765}
{"bond": "N-O", "radicals_formed": "NC1CC[N]C(=O)C1 + [OH]", "bond_dissociation_enthalpy_ev": 3.109}
{"bond": "N-H", "radicals_formed": "[NH]C1CCN(O)C(=O)C1 + [H]", "bond_dissociation_enthalpy_ev": 4.416}
{"bond": "C-H", "radicals_formed": "N[C]1CCN(O)C(=O)C1 + [H]", "bond_dissociation_enthalpy_ev": 3.962}
{"bond": "C-H", "radicals_formed": "NC1[CH]CN(O)C(=O)C1 + [H]", "bond_dissociation_enthalpy_ev": 4.388}
{"bond": "C-H", "radicals_formed": "NC1C[CH]N(O)C(=O)C1 + [H]", "bond_dissociation_enthalpy_ev": 3.980}
{"bond": "O-H", "radicals_formed": "NC1CCN([O])C(=O)C1 + [H]", "bond_dissociation_enthalpy_ev": 3.628}
{"bond": "C-H", "radicals_formed": "NC1[CH]C(=O)N(O)CC1 + [H]", "bond_dissociation_enthalpy_ev": 4.130}

**NCC1CCNC(=O)C1**

{"bond": "C-N", "radicals_formed": "[NH2] + [CH2]C1CCNC(=O)C1", "bond_dissociation_enthalpy_ev": 3.733}
{"bond": "C-C", "radicals_formed": "[CH2]N + O=C1C[CH]CCN1", "bond_dissociation_enthalpy_ev": 3.531}
{"bond": "N-H", "radicals_formed": "[NH]CC1CCNC(=O)C1 + [H]", "bond_dissociation_enthalpy_ev": 4.290}
{"bond": "C-H", "radicals_formed": "N[CH]C1CCNC(=O)C1 + [H]", "bond_dissociation_enthalpy_ev": 3.995}
{"bond": "C-H", "radicals_formed": "NC[C]1CCNC(=O)C1 + [H]", "bond_dissociation_enthalpy_ev": 4.209}
{"bond": "C-H", "radicals_formed": "NCC1[CH]CNC(=O)C1 + [H]", "bond_dissociation_enthalpy_ev": 4.311}
{"bond": "C-H", "radicals_formed": "NCC1C[CH]NC(=O)C1 + [H]", "bond_dissociation_enthalpy_ev": 3.949}
{"bond": "N-H", "radicals_formed": "NCC1CC[N]C(=O)C1 + [H]", "bond_dissociation_enthalpy_ev": 4.647}
{"bond": "C-H", "radicals_formed": "NCC1[CH]C(=O)NCC1 + [H]", "bond_dissociation_enthalpy_ev": 4.090}

**NCN1CCCCC1=O**

{"bond": "C-N", "radicals_formed": "[NH2] + [CH2]N1CCCCC1=O", "bond_dissociation_enthalpy_ev": 3.573}
{"bond": "C-N", "radicals_formed": "[CH2]N + O=C1CCCC[N]1", "bond_dissociation_enthalpy_ev": 3.864}
{"bond": "N-H", "radicals_formed": "[NH]CN1CCCCC1=O + [H]", "bond_dissociation_enthalpy_ev": 4.403}
{"bond": "C-H", "radicals_formed": "N[CH]N1CCCCC1=O + [H]", "bond_dissociation_enthalpy_ev": 4.083}
{"bond": "C-H", "radicals_formed": "NCN1[CH]CCCC1=O + [H]", "bond_dissociation_enthalpy_ev": 3.918}
{"bond": "C-H", "radicals_formed": "NCN1C[CH]CCC1=O + [H]", "bond_dissociation_enthalpy_ev": 4.312}
{"bond": "C-H", "radicals_formed": "NCN1CC[CH]CC1=O + [H]", "bond_dissociation_enthalpy_ev": 4.294}
{"bond": "C-H", "radicals_formed": "NCN1CCC[CH]C1=O + [H]", "bond_dissociation_enthalpy_ev": 4.056}

**NN1CCC(F)CC1=O**

{"bond": "N-N", "radicals_formed": "[NH2] + O=C1CC(F)CC[N]1", "bond_dissociation_enthalpy_ev": 3.289}
{"bond": "C-F", "radicals_formed": "NN1CC[CH]CC1=O + [F]", "bond_dissociation_enthalpy_ev": 4.962}
{"bond": "N-H", "radicals_formed": "[NH]N1CCC(F)CC1=O + [H]", "bond_dissociation_enthalpy_ev": 3.610}
{"bond": "C-H", "radicals_formed": "NN1[CH]CC(F)CC1=O + [H]", "bond_dissociation_enthalpy_ev": 3.992}
{"bond": "C-H", "radicals_formed": "NN1C[CH]C(F)CC1=O + [H]", "bond_dissociation_enthalpy_ev": 4.386}
{"bond": "C-H", "radicals_formed": "NN1CC[C](F)CC1=O + [H]", "bond_dissociation_enthalpy_ev": 4.303}
{"bond": "C-H", "radicals_formed": "NN1CCC(F)[CH]C1=O + [H]", "bond_dissociation_enthalpy_ev": 4.181}